# Proton affinities, computed (gas phase, 298.15 K, ±0.03 eV)

## CC(=O)OCC(=O)Nc1cccc(C(C)=O)c1

ion formed: atom, proton affinity (eV)
- CC(=O)OCC(=[OH+])Nc1cccc(C(C)=O)c1: O, 9.282
- CC(=O)OCC(=O)Nc1cccc(C(C)=[OH+])c1: O, 9.110

## O=[N+]([O-])c1ncc(C(F)(F)F)cn1

- O=[N+]([O-])c1ncc(C(F)(F)F)c[nH+]1: N, 8.354